**Bond strengths (calculated, isolated molecules, 298.15 K, some bonds left out, ±0.5 kcal/mol)**

Nc1cocc1[N+](=O)[O-]:

bond: radicals formed, bond dissociation enthalpy (kcal/mol)
C-H: Nc1co[c]c1[N+](=O)[O-] + hydrogen atom ([H]), 121.7
C-H: Nc1[c]occ1[N+](=O)[O-] + hydrogen atom ([H]), 118.8
C-N: amino radical ([NH2]) + O=[N+]([O-])c1[c]coc1, 112.0
N-H: [NH]c1cocc1[N+](=O)[O-] + hydrogen atom ([H]), 90.6
C-N: Nc1[c]coc1 + O=[N+][O-], 80.0

O=C(O)c1cocc1S:

C-H: O=C(O)c1co[c]c1S + hydrogen atom ([H]), 121.7
C-H: O=C(O)c1[c]occ1S + hydrogen atom ([H]), 120.6
C-C: O=[C]O + Sc1[c]coc1, 115.2
C-O: O=[C]c1cocc1S + hydroxyl radical ([OH]), 109.8
C-S: O=C(O)c1[c]coc1 + sulfanyl radical ([SH]), 95.9
S-H: O=C(O)c1cocc1[S] + hydrogen atom ([H]), 80.4

O=Cc1cocc1C=O:

C-H: O=Cc1[c]occ1C=O + hydrogen atom ([H]), 120.2
C-C: formyl radical ([CH]=O) + O=Cc1[c]coc1, 105.4
C-H: O=[C]c1cocc1C=O + hydrogen atom ([H]), 90.8

O=Cc1cocc1CO:

C-H: O=Cc1co[c]c1CO + hydrogen atom ([H]), 120.8
C-H: O=Cc1[c]occ1CO + hydrogen atom ([H]), 119.5
C-C: O=Cc1[c]coc1 + [CH2]O, 110.9
C-C: formyl radical ([CH]=O) + OCc1[c]coc1, 109.2
O-H: [O]Cc1cocc1C=O + hydrogen atom ([H]), 107.3
C-H: O=[C]c1cocc1CO + hydrogen atom ([H]), 91.8
C-O: [CH2]c1cocc1C=O + hydroxyl radical ([OH]), 85.0
C-H: O=Cc1cocc1[CH]O + hydrogen atom ([H]), 82.3